**Geometry and vibrations (calculated, gas phase, Å, at the energy minimum)**

**COC(=O)c1cc(CCc2ccccc2)c2ncccc2n1, C18H16N2O2**

Vibrational wavenumbers, cm⁻¹: 16, 21, 31, 38, 77, 92, 98, 129, 146, 163, 174, 219, 276, 294, 299, 322, 354, 360, 400, 411, 447, 499, 514, 515, 535, 558, 571, 612, 629, 635, 667, 711, 721, 763, 777, 794, 811, 817, 843, 859, 880, 908, 922, 928, 964, 967, 975, 987, 1004, 1006, 1010, 1019, 1029, 1050, 1055, 1078, 1107, 1125, 1164, 1169, 1178, 1185, 1198, 1221, 1223, 1234, 1243, 1263, 1298, 1329, 1345, 1362, 1366, 1367, 1402, 1413, 1421, 1480, 1482, 1486, 1497, 1500, 1505, 1507, 1533, 1539, 1608, 1632, 1639, 1648, 1654, 1774, 3050, 3054, 3065, 3104, 3115, 3146, 3163, 3164, 3166, 3182, 3184, 3193, 3199, 3206, 3210, 3214
Zero-point energy: 798.5 kJ/mol
Entropy at 298.15 K (vibrations below 60 cm^-1 counted as 60): 581.4 J/(mol K)
Rotational constants (GHz): 0.297, 0.286, 0.175

38
COC(=O)c1cc(CCc2ccccc2)c2ncccc2n1 C18H16N2O2
H 2.021 -2.815 1.195
C -0.651 1.119 0.351
C -1.752 0.258 0.558
H 2.810 -1.774 3.299
C -0.065 1.196 -0.887
C 2.233 -1.017 0.045
H -0.153 -0.269 -5.073
C -3.929 -0.666 3.370
C 2.597 0.329 0.041
H 1.248 2.762 -0.337
C -2.262 -1.251 -2.631
H -0.278 1.690 1.189
C -0.622 0.388 -1.917
H -2.078 -1.790 -4.694
C 3.047 0.901 1.231
O -3.346 -0.635 2.063
C -2.340 0.228 1.940
C 1.153 2.029 -1.139
C -1.702 -1.193 -3.877
H -4.301 0.319 3.639
C 3.126 0.151 2.398
C 2.429 1.166 -1.197
O -1.931 0.926 2.837
N -0.072 0.437 -3.163
H 3.286 1.830 -1.321
H 1.881 -1.472 -0.872
H 3.337 1.945 1.244
H -3.192 -0.980 4.105
C -0.605 -0.327 -4.090
C -1.723 -0.444 -1.603
H -3.102 -1.889 -2.396
C 2.753 -1.190 2.391
H 1.047 2.560 -2.085
H 2.375 0.526 -2.077
C 2.310 -1.773 1.210
N -2.284 -0.508 -0.367
H -4.740 -1.381 3.307
H 3.476 0.610 3.312

**COC(=O)c1cc(CO)cc2cnnc(/C=N/c3cncnn3)c12, C15H12N6O3**

Vibrational wavenumbers, cm⁻¹: 25, 28, 39, 56, 70, 82, 105, 118, 128, 132, 143, 159, 172, 207, 232, 248, 267, 278, 296, 305, 337, 380, 388, 394, 454, 470, 489, 517, 542, 577, 586, 617, 630, 639, 668, 715, 727, 772, 776, 789, 824, 860, 886, 892, 933, 936, 947, 958, 989, 998, 1005, 1030, 1047, 1049, 1062, 1084, 1097, 1117, 1160, 1181, 1185, 1212, 1214, 1225, 1237, 1248, 1271, 1286, 1302, 1334, 1360, 1390, 1403, 1413, 1427, 1435, 1447, 1467, 1482, 1494, 1500, 1501, 1514, 1541, 1598, 1612, 1622, 1668, 1680, 1789, 3003, 3038, 3071, 3114, 3158, 3172, 3176, 3187, 3190, 3211, 3216, 3866
Zero-point energy: 693.1 kJ/mol
Entropy at 298.15 K (vibrations below 60 cm^-1 counted as 60): 626.5 J/(mol K)
Rotational constants (GHz): 0.455, 0.144, 0.127

36
COC(=O)c1cc(CO)cc2cnnc(/C=N/c3cncnn3)c12 C15H12N6O3
C 0.384 2.001 0.598
N -1.753 2.666 0.057
C 2.288 1.549 1.779
H -4.305 -1.277 -0.820
O -4.328 -3.588 -1.159
N 4.212 2.777 1.648
C 2.720 0.981 2.988
C 1.026 -0.698 -0.818
H -2.469 -4.034 -1.966
O 1.823 -1.525 -0.457
H 3.283 0.669 -0.946
H 3.100 -0.376 -2.372
C 2.727 0.511 -1.866
H -0.334 -2.870 -0.956
H -4.647 -4.483 -1.278
C -0.449 -0.791 -0.601
H 0.666 3.051 0.531
C -0.923 1.644 0.022
H 5.513 2.563 3.205
N -3.071 2.499 -0.219
C -2.919 -3.626 -1.056
H 2.798 1.383 -2.504
H 2.111 0.246 3.497
C -1.304 0.320 -0.365
O 1.329 0.362 -1.577
C -3.236 -1.154 -0.727
N 3.041 2.417 1.116
N 1.070 1.132 1.234
N 3.871 1.335 3.520
H -2.603 -4.255 -0.217
H -4.580 1.189 -0.560
C -2.401 -2.235 -0.838
C -1.004 -2.034 -0.795
C -3.511 1.282 -0.415
C -2.690 0.127 -0.491
C 4.562 2.240 2.807

**COC(=O)c1cc(COc2noc3ccccc23)cc(NCN)n1, C16H16N4O4**

Vibrational wavenumbers, cm⁻¹: 9, 18, 35, 38, 58, 76, 94, 117, 123, 138, 161, 180, 198, 206, 223, 228, 238, 294, 319, 359, 364, 385, 397, 405, 423, 429, 483, 495, 529, 537, 560, 571, 576, 623, 664, 669, 708, 736, 746, 762, 778, 785, 790, 802, 860, 868, 884, 894, 900, 903, 934, 957, 962, 983, 997, 1002, 1008, 1024, 1031, 1047, 1100, 1126, 1127, 1157, 1160, 1179, 1185, 1201, 1223, 1253, 1268, 1280, 1302, 1307, 1316, 1374, 1382, 1396, 1409, 1426, 1437, 1442, 1480, 1482, 1484, 1497, 1499, 1503, 1507, 1531, 1548, 1587, 1617, 1658, 1664, 1666, 1667, 1772, 3064, 3080, 3084, 3139, 3145, 3145, 3181, 3192, 3194, 3204, 3216, 3217, 3222, 3508, 3598, 3641
Zero-point energy: 823.1 kJ/mol
Entropy at 298.15 K (vibrations below 60 cm^-1 counted as 60): 635.7 J/(mol K)
Rotational constants (GHz): 0.361, 0.122, 0.109

40
COC(=O)c1cc(COc2noc3ccccc23)cc(NCN)n1 C16H16N4O4
C -1.273 -1.505 0.068
C -1.433 5.514 -1.866
O -2.665 2.085 -1.892
C 0.738 -3.913 -1.989
O 3.263 -2.565 1.546
H -2.181 -1.426 -0.513
H 2.285 -2.651 -1.716
H -0.782 4.458 1.318
C -0.991 5.548 -0.530
H -1.317 6.398 -2.477
H 0.279 -0.314 2.832
H -0.543 6.453 -0.148
N -2.593 1.264 -0.745
H -1.110 -2.881 -2.089
N -0.381 -3.149 -1.453
H -2.356 4.356 -3.444
N 0.920 -2.462 0.320
H 4.934 -1.691 2.414
C -2.133 3.287 -1.576
C 1.057 -1.729 1.435
O -1.823 1.554 1.433
C -2.014 4.385 -2.421
H 1.093 -4.571 -1.201
C -2.177 0.180 1.690
N 1.873 -3.169 -2.481
C 0.093 -0.872 1.927
C 4.510 -2.676 2.238
H -3.136 -0.038 1.224
C -1.704 3.301 -0.259
H -2.271 0.130 2.772
C 2.348 -1.835 2.187
O 2.538 -1.304 3.255
C -1.119 4.443 0.292
C -1.106 -0.756 1.211
H 0.335 -4.525 -2.792
H 1.594 -2.509 -3.194
C -2.039 1.983 0.191
C -0.229 -2.363 -0.343
H 4.369 -3.178 3.192
H 5.149 -3.260 1.586

**COC(=O)c1cc(CS[C@@H]2NCCCO2)c2c(n1)CCC2, C15H20N2O3S**

Vibrational wavenumbers, cm⁻¹: 20, 27, 34, 54, 82, 92, 97, 130, 141, 145, 163, 178, 214, 246, 266, 277, 302, 313, 325, 330, 344, 393, 408, 472, 510, 515, 531, 556, 564, 592, 622, 643, 715, 728, 763, 803, 809, 818, 849, 860, 865, 890, 897, 910, 924, 931, 944, 953, 970, 1014, 1024, 1027, 1037, 1057, 1068, 1104, 1127, 1139, 1156, 1168, 1184, 1185, 1213, 1214, 1230, 1234, 1244, 1259, 1264, 1282, 1287, 1290, 1312, 1330, 1349, 1349, 1370, 1376, 1398, 1399, 1407, 1429, 1468, 1472, 1475, 1483, 1486, 1487, 1492, 1497, 1499, 1507, 1510, 1511, 1624, 1638, 1763, 2993, 3009, 3023, 3038, 3038, 3040, 3060, 3063, 3069, 3091, 3096, 3107, 3114, 3120, 3123, 3135, 3144, 3180, 3210, 3492
Zero-point energy: 896.0 kJ/mol
Entropy at 298.15 K (vibrations below 60 cm^-1 counted as 60): 604.8 J/(mol K)
Rotational constants (GHz): 0.315, 0.234, 0.152

41
COC(=O)c1cc(CS[C@@H]2NCCCO2)c2c(n1)CCC2 C15H20N2O3S
C 2.818 -1.388 4.137
N -1.191 2.671 0.055
H 1.315 4.293 -2.314
H -0.141 5.190 -0.554
H -0.865 0.392 1.516
C -0.971 -1.989 -0.856
C 0.553 4.394 -0.279
C -2.490 0.026 -0.662
H -1.951 3.284 -0.219
H 3.427 -2.246 4.395
C -0.398 -3.599 -2.514
H 1.398 -4.154 -1.346
H -0.105 -4.827 -0.728
H 0.106 1.343 -0.817
C -1.521 -2.624 -2.102
C 0.097 -2.738 -0.355
H 0.603 2.724 1.096
H -0.775 -4.473 -3.039
H -2.888 0.626 0.152
O 1.101 0.238 3.038
H 2.165 -1.114 4.962
O -0.158 2.934 -2.085
N 0.799 -2.431 0.728
C 0.426 -1.308 1.356
O 2.045 -1.796 3.004
C -0.635 -0.503 0.956
C 1.214 -0.862 2.547
H -3.293 -0.572 -1.092
H 1.747 2.909 -1.294
H 1.435 4.855 0.171
H 3.442 -0.535 3.881
C 0.955 3.631 -1.530
H 0.290 -3.079 -3.182
H -0.543 3.972 1.554
S -1.978 1.135 -2.011
C 0.338 -3.952 -1.210
C -1.369 -0.844 -0.182
C -0.684 2.037 -1.128
H -1.750 -1.895 -2.878
H -2.445 -3.162 -1.872
C -0.122 3.440 0.702

**COC(=O)c1cc(Cl)c2ccccc2c1CO, C13H11ClO3**

Vibrational wavenumbers, cm⁻¹: 42, 64, 88, 114, 122, 126, 162, 174, 212, 218, 258, 293, 311, 357, 382, 391, 425, 451, 497, 521, 540, 581, 593, 614, 657, 710, 750, 775, 789, 810, 821, 880, 881, 910, 944, 981, 985, 1005, 1037, 1063, 1068, 1098, 1169, 1185, 1186, 1199, 1215, 1228, 1238, 1282, 1313, 1362, 1389, 1400, 1411, 1433, 1446, 1478, 1492, 1497, 1507, 1531, 1551, 1612, 1632, 1664, 1755, 3063, 3068, 3130, 3153, 3185, 3189, 3203, 3220, 3225, 3229, 3778
Zero-point energy: 564.1 kJ/mol
Entropy at 298.15 K (vibrations below 60 cm^-1 counted as 60): 512.0 J/(mol K)
Rotational constants (GHz): 0.592, 0.337, 0.220

28
COC(=O)c1cc(Cl)c2ccccc2c1CO C13H11ClO3
C 3.364 -2.395 -0.286
O -0.897 -0.084 2.846
H 0.869 -2.301 1.999
H 3.538 -1.141 -2.002
H 4.285 -2.924 -0.484
H -4.237 2.485 -0.374
H -1.026 -1.831 1.847
H -0.147 1.870 -2.085
H 2.945 -3.482 1.533
C 0.162 1.057 -1.446
O -2.233 1.757 1.113
C -1.168 -0.774 1.642
C -0.270 -0.343 0.504
C 2.600 -2.717 0.853
C 1.749 -0.696 -0.886
C 0.951 -1.037 0.243
H -2.209 -0.644 1.347
Cl 2.225 0.810 -3.116
H -3.700 3.419 -1.798
C -3.413 3.026 -0.831
C 1.302 0.362 -1.721
O -2.320 2.136 -1.091
C 1.425 -2.060 1.107
H -3.096 3.825 -0.165
C 2.950 -1.402 -1.135
C -0.619 0.713 -0.318
C -1.798 1.563 -0.001
H -1.234 0.808 2.705

**COC(=O)c1cc(F)c(OC)[nH]1, C7H8FNO3**

Vibrational wavenumbers, cm⁻¹: 25, 78, 90, 107, 151, 181, 204, 218, 271, 301, 318, 352, 379, 434, 503, 572, 632, 655, 686, 742, 771, 816, 831, 963, 1039, 1065, 1130, 1185, 1186, 1186, 1216, 1226, 1251, 1303, 1391, 1454, 1480, 1484, 1496, 1506, 1509, 1514, 1532, 1577, 1671, 1758, 3052, 3066, 3131, 3147, 3176, 3181, 3281, 3657
Zero-point energy: 395.5 kJ/mol
Entropy at 298.15 K (vibrations below 60 cm^-1 counted as 60): 451.5 J/(mol K)
Rotational constants (GHz): 2.491, 0.474, 0.401

20
COC(=O)c1cc(F)c(OC)[nH]1 C7H8FNO3
H 3.167 3.731 0.033
O -0.314 -2.096 -1.795
H -2.677 -3.173 -1.740
C -0.783 -1.659 -0.765
H -1.560 -4.167 -0.790
C 0.190 1.310 1.147
C 2.337 3.213 0.499
H -3.149 -3.722 -0.107
H -1.462 -0.072 1.711
C -0.293 -0.465 -0.107
C 1.065 1.300 0.074
O -1.810 -2.221 -0.112
N 0.756 0.216 -0.676
O 2.072 2.085 -0.333
C -0.669 0.203 1.040
H 2.612 2.894 1.503
F 0.160 2.224 2.128
H 1.468 3.866 0.549
C -2.328 -3.400 -0.736
H 1.217 -0.068 -1.523